# Conformers, calculated (gas phase, atoms numbered as in the SMILES, hydrogens last, ±0.1 kcal/mol)

## CC(C)/C=C/C=C/C=C/c1ccncc1

conformer,shape,energy above the lowest (kcal/mol)
1,C1-C2-C4-C5 -120°; C4-C5-C6-C7 179°; C6-C7-C8-C9 179°; C8-C9-C10-C11 -4°,0.00
2,C1-C2-C4-C5 2°; C4-C5-C6-C7 179°; C6-C7-C8-C9 179°; C8-C9-C10-C11 -5°,0.27
3,C1-C2-C4-C5 -119°; C4-C5-C6-C7 -30°; C6-C7-C8-C9 180°; C8-C9-C10-C11 -178°,3.12
4,C1-C2-C4-C5 -116°; C4-C5-C6-C7 -23°; C6-C7-C8-C9 -179°; C8-C9-C10-C11 7°,3.15
5,C1-C2-C4-C5 126°; C4-C5-C6-C7 -19°; C6-C7-C8-C9 -178°; C8-C9-C10-C11 -168°,3.61

## CC(C)/C=C/C=C\C=C/c1ccncc1

conformer,shape,energy above the lowest (kcal/mol)
1,C1-C2-C4-C5 -119°; C4-C5-C6-C7 180°; C6-C7-C8-C9 173°; C8-C9-C10-C11 -38°,0.00
2,C1-C2-C4-C5 -122°; C4-C5-C6-C7 -179°; C6-C7-C8-C9 -173°; C8-C9-C10-C11 -143°,0.22
3,C1-C2-C4-C5 1°; C4-C5-C6-C7 179°; C6-C7-C8-C9 172°; C8-C9-C10-C11 145°,0.22
4,C1-C2-C4-C5 -117°; C4-C5-C6-C7 -169°; C6-C7-C8-C9 47°; C8-C9-C10-C11 -150°,1.52
5,C1-C2-C4-C5 115°; C4-C5-C6-C7 170°; C6-C7-C8-C9 -47°; C8-C9-C10-C11 141°,1.77

## CC(C)/C=C/C=C\C=C\c1ccncc1

conformer,shape,energy above the lowest (kcal/mol)
1,C1-C2-C4-C5 -117°; C4-C5-C6-C7 180°; C6-C7-C8-C9 179°; C8-C9-C10-C11 -7°,0.00
2,C1-C2-C4-C5 1°; C4-C5-C6-C7 180°; C6-C7-C8-C9 -179°; C8-C9-C10-C11 -3°,0.18
3,C1-C2-C4-C5 -116°; C4-C5-C6-C7 -41°; C6-C7-C8-C9 172°; C8-C9-C10-C11 -6°,2.65
4,C1-C2-C4-C5 -122°; C4-C5-C6-C7 -42°; C6-C7-C8-C9 173°; C8-C9-C10-C11 -2°,2.92

## C/C=C/C=C/C=C\C(C)(C)C

conformer,shape,energy above the lowest (kcal/mol)
1,C2-C3-C4-C5 -180°; C4-C5-C6-C7 180°; C6-C7-C8-C9 61°,0.00
2,C2-C3-C4-C5 -180°; C4-C5-C6-C7 179°; C6-C7-C8-C9 0°,0.46
3,C2-C3-C4-C5 -30°; C4-C5-C6-C7 180°; C6-C7-C8-C9 -180°,3.12
4,C2-C3-C4-C5 -28°; C4-C5-C6-C7 180°; C6-C7-C8-C9 -122°,3.59